Computed acidities (gas phase, 298.15 K, machine-learned potential, ±2 kJ/mol):

CC(=O)CC(=O)NCC#N

ion formed	atom	deprotonation enthalpy (kJ/mol)
CC(=O)[CH-]C(=O)NCC#N	C	1386.5
CC(=O)CC(=O)[N-]CC#N	N	1415.7
[CH2-]C(=O)CC(=O)NCC#N	C	1439.5
CC(=O)CC(=O)N[CH-]C#N	C	1486.5

CC(=O)CC(=O)NCC(=O)O

ion formed	atom	deprotonation enthalpy (kJ/mol)
CC(=O)[CH-]C(=O)NCC(=O)O	C	1355.5
CC(=O)CC(=O)NCC(=O)[O-]	O	1375.0
CC(=O)CC(=O)[N-]CC(=O)O	N	1392.3
[CH2-]C(=O)CC(=O)NCC(=O)O	C	1412.0
CC(=O)CC(=O)N[CH-]C(=O)O	C	1468.8

CC(=O)CC(=O)NCC(F)(F)F

ion formed	atom	deprotonation enthalpy (kJ/mol)
CC(=O)[CH-]C(=O)NCC(F)(F)F	C	1396.9
CC(=O)CC(=O)[N-]CC(F)(F)F	N	1431.4
[CH2-]C(=O)CC(=O)NCC(F)(F)F	C	1448.8

CC(=O)CC(=O)NCC(N)=O

ion formed	atom	deprotonation enthalpy (kJ/mol)
CC(=O)[CH-]C(=O)NCC(N)=O	C	1388.5
CC(=O)CC(=O)[N-]CC(N)=O	N	1425.0
[CH2-]C(=O)CC(=O)NCC(N)=O	C	1426.7
CC(=O)CC(=O)NCC([NH-])=O	N	1452.5
CC(=O)CC(=O)N[CH-]C(N)=O	C	1502.0

CC(=O)CC(=O)NCC1CC1

ion formed	atom	deprotonation enthalpy (kJ/mol)
CC(=O)[CH-]C(=O)NCC1CC1	C	1423.9
CC(=O)CC(=O)[N-]CC1CC1	N	1470.8
[CH2-]C(=O)CC(=O)NCC1CC1	C	1472.3

CC(=O)CC(=O)NCCCO

ion formed	atom	deprotonation enthalpy (kJ/mol)
CC(=O)[CH-]C(=O)NCCCO	C	1396.1
CC(=O)CC(=O)[N-]CCCO	N	1441.9
[CH2-]C(=O)CC(=O)NCCCO	C	1451.6

CC(=O)CC(=O)NCCc1ccccc1

ion formed	atom	deprotonation enthalpy (kJ/mol)
CC(=O)[CH-]C(=O)NCCc1ccccc1	C	1416.8
[CH2-]C(=O)CC(=O)NCCc1ccccc1	C	1462.8
CC(=O)CC(=O)[N-]CCc1ccccc1	N	1467.4

CC(=O)CC(=O)NCCl

ion formed	atom	deprotonation enthalpy (kJ/mol)
CC(=O)[CH-]C(=O)NCCl	C	1388.9
CC(=O)CC(=O)[N-]CCl	N	1433.0
[CH2-]C(=O)CC(=O)NCCl	C	1447.6